## Bond dissociation enthalpies, computed (isolated molecules, 298.15 K, ±0.5 kcal/mol)

### Cc1ccccc1C#N

bond  radicals formed                         bond dissociation enthalpy (kcal/mol)
C-H   [CH2]c1ccccc1C#N + hydrogen atom ([H])  89.8
C-C   methyl radical ([CH3]) + N#Cc1[c]cccc1  106.2
C-H   Cc1c[c]ccc1C#N + hydrogen atom ([H])    112.9
C-H   Cc1[c]cccc1C#N + hydrogen atom ([H])    113.2
C-H   Cc1cc[c]cc1C#N + hydrogen atom ([H])    113.7
C-H   Cc1ccc[c]c1C#N + hydrogen atom ([H])    114.3
C-C   Cc1[c]cccc1 + [C]#N                     134.7

### Cc1ccccc1C(=O)O

bond  radicals formed                            bond dissociation enthalpy (kcal/mol)
C-H   [CH2]c1ccccc1C(=O)O + hydrogen atom ([H])  90.1
C-C   methyl radical ([CH3]) + O=C(O)c1[c]cccc1  102.9
C-C   Cc1[c]cccc1 + O=[C]O                       105.2
C-O   Cc1ccccc1[C]=O + hydroxyl radical ([OH])   107.9
O-H   Cc1ccccc1C([O])=O + hydrogen atom ([H])    108.4
C-H   Cc1c[c]ccc1C(=O)O + hydrogen atom ([H])    112.6
C-H   Cc1[c]cccc1C(=O)O + hydrogen atom ([H])    112.8
C-H   Cc1ccc[c]c1C(=O)O + hydrogen atom ([H])    113.2
C-H   Cc1cc[c]cc1C(=O)O + hydrogen atom ([H])    113.3

### Cc1ccccc1C(C)(C)C

bond  radicals formed                              bond dissociation enthalpy (kcal/mol)
C-C   C[C](C)c1ccccc1C + methyl radical ([CH3])    75.2
C-H   [CH2]c1ccccc1C(C)(C)C + hydrogen atom ([H])  88.8
C-C   Cc1[c]cccc1 + tert-butyl radical (C[C](C)C)  92.3
C-C   methyl radical ([CH3]) + CC(C)(C)c1[c]cccc1  96.1
C-H   [CH2]C(C)(C)c1ccccc1C + hydrogen atom ([H])  99.8
C-H   Cc1ccc[c]c1C(C)(C)C + hydrogen atom ([H])    109.6
C-H   Cc1[c]cccc1C(C)(C)C + hydrogen atom ([H])    111.7
C-H   Cc1cc[c]cc1C(C)(C)C + hydrogen atom ([H])    112.6
C-H   Cc1c[c]ccc1C(C)(C)C + hydrogen atom ([H])    112.8

### Cc1ccccc1C(F)(F)F

bond  radicals formed                              bond dissociation enthalpy (kcal/mol)
C-H   [CH2]c1ccccc1C(F)(F)F + hydrogen atom ([H])  90.3
C-C   methyl radical ([CH3]) + FC(F)(F)c1[c]cccc1  104.1
C-C   Cc1[c]cccc1 + F[C](F)F                       109.9
C-H   Cc1c[c]ccc1C(F)(F)F + hydrogen atom ([H])    112.9
C-H   Cc1[c]cccc1C(F)(F)F + hydrogen atom ([H])    113.0
C-H   Cc1cc[c]cc1C(F)(F)F + hydrogen atom ([H])    113.6
C-H   Cc1ccc[c]c1C(F)(F)F + hydrogen atom ([H])    113.7
C-F   Cc1ccccc1[C](F)F + fluorine atom ([F])       120.2

### Cc1ccccc1C(N)=O

bond  radicals formed                            bond dissociation enthalpy (kcal/mol)
C-H   [CH2]c1ccccc1C(N)=O + hydrogen atom ([H])  90.2
C-N   Cc1ccccc1[C]=O + amino radical ([NH2])     96.7
C-C   Cc1[c]cccc1 + N[C]=O                       99.2
C-C   methyl radical ([CH3]) + NC(=O)c1[c]cccc1  100.2
N-H   Cc1ccccc1C([NH])=O + hydrogen atom ([H])   110.5
C-H   Cc1ccc[c]c1C(N)=O + hydrogen atom ([H])    111.0
C-H   Cc1[c]cccc1C(N)=O + hydrogen atom ([H])    112.7
C-H   Cc1c[c]ccc1C(N)=O + hydrogen atom ([H])    112.7
C-H   Cc1cc[c]cc1C(N)=O + hydrogen atom ([H])    113.1

### Cc1ccccc1C1CC1

bond  radicals formed                           bond dissociation enthalpy (kcal/mol)
C-H   [CH2]c1ccccc1C1CC1 + hydrogen atom ([H])  89.6
C-H   Cc1ccccc1[C]1CC1 + hydrogen atom ([H])    96.8
C-C   methyl radical ([CH3]) + [c]1ccccc1C1CC1  102.0
C-H   Cc1ccccc1C1[CH]C1 + hydrogen atom ([H])   108.6
C-C   Cc1[c]cccc1 + [CH]1CC1                    111.7
C-H   Cc1ccc[c]c1C1CC1 + hydrogen atom ([H])    112.0
C-H   Cc1[c]cccc1C1CC1 + hydrogen atom ([H])    112.3
C-H   Cc1c[c]ccc1C1CC1 + hydrogen atom ([H])    112.7
C-H   Cc1cc[c]cc1C1CC1 + hydrogen atom ([H])    112.7